Bond lengths and angles, calculated (isolated molecules, atoms numbered as in the SMILES, hydrogens last)

**CN(C)[C@@H]1CC[C@](O)(CCO)[C@@H](CN)C1**

bond,length (Å)
C1-N2,1.456
N2-C3,1.455
N2-C4,1.467
C4-C5,1.528
C5-C6,1.526
C6-C7,1.529
C7-O8,1.432
C7-C9,1.534
C9-C10,1.524
C10-O11,1.413
C7-C12,1.541
C12-C13,1.532
C13-N14,1.469
C12-C15,1.532
C15-C4,1.530

angle,value (degrees)
C1-N2-C3,108.4
C1-N2-C4,111.7
C3-N2-C4,111.7
N2-C4-C5,111.1
N2-C4-C15,110.4
C5-C4-C15,109.3
C4-C5-C6,112.5
C5-C6-C7,114.1
C6-C7-O8,108.0
C6-C7-C9,111.9
C6-C7-C12,109.1
O8-C7-C9,106.8
O8-C7-C12,111.2
C9-C7-C12,109.8

**CC(F)(F)c1ccncc1C(=O)NB(O)O**

bond,length (Å)
C1-C2,1.503
C2-F3,1.367
C2-F4,1.364
C2-C5,1.514
C5:C6,1.388
C6:C7,1.390
C7:N8,1.332
N8:C9,1.333
C9:C10,1.395
C10-C11,1.498
C11=O12,1.224
C11-N13,1.361
N13-B14,1.459
B14-O15,1.348
B14-O16,1.359
C10:C5,1.397

angle,value (degrees)
C1-C2-F3,108.8
C1-C2-F4,110.0
C1-C2-C5,115.1
F3-C2-F4,105.6
F3-C2-C5,108.1
F4-C2-C5,108.8
C2-C5-C6,119.5
C2-C5-C10,122.7
C6-C5-C10,117.8
C5-C6-C7,119.3
C6-C7-N8,123.7
C7-N8-C9,116.7
N8-C9-C10,124.4
C9-C10-C11,118.2